Geometry (calculated, gas phase, Å, at the energy minimum):

35
C10H15FN6O2S
C 1.0126 -0.3702 3.5798
O 1.5595 0.5471 -0.0813
O -3.4414 0.4219 0.0916
C -1.5063 -1.4104 -2.2675
H -0.1315 2.1001 -3.0430
C 2.1411 0.2522 3.2484
H -1.0867 -1.9527 0.6505
H 0.3456 -1.2774 -3.2827
H 1.0118 2.2510 -1.7122
H 1.5075 1.4281 -3.2045
N -2.4032 -1.1104 -1.4504
H -2.6388 0.9657 -1.7868
N -1.6186 -1.4425 1.3452
C 2.0373 -0.3860 0.8126
H -2.6042 -1.5790 1.1446
C -0.4029 -0.5875 -2.8868
N 0.9065 -1.4905 -0.6592
C -2.5234 0.2254 -1.0006
N 1.6822 -1.5810 0.5104
H -1.3310 0.3659 2.1216
N 0.1660 0.3610 -1.9502
H 0.5783 -0.2199 4.5580
N -1.2896 -0.0681 1.2088
H 3.3187 1.0455 1.6464
C 0.6772 1.6015 -2.5141
H 3.6970 -0.6124 2.0695
F -1.4961 -2.6550 -2.7480
C 2.8756 0.0936 1.9387
H -0.8252 -0.0200 -3.7174
H 2.6265 0.9020 3.9665
S -1.7416 2.4583 0.5187
H 0.5040 -1.0440 2.9032
C -2.0572 0.7027 0.3010
H -0.4143 2.3124 0.6268
C 0.8647 -0.2273 -0.9376
SMILES: C=CCc1nnc(N(C)C/C(F)=N\[C@H]2O[C@@]2(S)NN)o1